Calculated proton affinities of C#CCOC(=O)C(O)OC(C)=O (gas phase, 298.15 K, ±0.02 eV):

ion formed: atom; proton affinity (eV)
C#CCOC(=O)C(O)OC(C)=[OH+]: O; 8.703
C#CCOC(=[OH+])C(O)OC(C)=O: O; 8.656
C#CCOC(=O)C(O)[OH+]C(C)=O: O; 7.665